Calculated reaction thermochemistry (isolated molecules, 298.15 K, ±0.6 kcal/mol)

reaction,type,heat of reaction (kcal/mol),ΔG (kcal/mol),log10 K
CC(=O)C1CC1S + chlorine (ClCl) -> CC(=O)C1(Cl)CC1S + hydrogen chloride (Cl),chlorination of a saturated carbon,-25.7,-24.4,17.9
CC(=O)OC1CC1C#N + hydrogen ([H][H]) -> CC(=O)OC(C)CC#N,opening of the three-membered ring with hydrogen,-41.1,-33.2,24.3
tert-butylcyclopropane (CC(C)(C)C1CC1) + hydrogen ([H][H]) -> CCCC(C)(C)C,opening of the three-membered ring with hydrogen,-36.1,-28.5,20.9
CC(C)(C)C1CC1C#N + chlorine (ClCl) -> CC(C)(C)C1C(Cl)C1C#N + hydrogen chloride (Cl),chlorination of a saturated carbon,-25.7,-25.1,18.4
CC(C)C1CC1Cl + water (O) -> CC(C)C1CC1O + hydrogen chloride (Cl),exchange of chlorine for hydroxyl,5.0,5.6,-4.1
CC(C)C1CC1N + chlorine (ClCl) -> CC(C)(Cl)C1CC1N + hydrogen chloride (Cl),chlorination of a saturated carbon,-32.6,-31.6,23.2
CC(C)C1CC1O + hydrogen ([H][H]) -> CC(C)C(C)CO,opening of the three-membered ring with hydrogen,-34.2,-26.2,19.2
CC1CC1B(O)O + chlorine (ClCl) -> CC1C(Cl)C1B(O)O + hydrogen chloride (Cl),chlorination of a saturated carbon,-28.3,-27.8,20.4